Heats of reaction, computed (isolated molecules, 298.15 K, machine-learned potential, ±0.9 kcal/mol):

{"reaction": "CC(=O)CC1C=CC(OC(F)(F)F)C=C1 + water, O ⇌ CC(=O)CC1C=CC(OC(F)(F)F)C(O)C1", "heat_of_reaction_kcal_per_mol": -10.1, "gibbs_energy_of_reaction_kcal_per_mol": 1.5}
{"reaction": "CC(=O)CC1C=CC(OC(F)(F)F)C=C1 + hydrogen, [H][H] ⇌ CC(=O)CC1C=CC(OC(F)(F)F)CC1", "heat_of_reaction_kcal_per_mol": -28.3, "gibbs_energy_of_reaction_kcal_per_mol": -19.4}
{"reaction": "CC(=O)CC1C=CC(OC(F)(F)F)C=C1 + water, O ⇌ CC(=O)CC1C=CC(OC(F)(F)F)CC1O", "heat_of_reaction_kcal_per_mol": -10.9, "gibbs_energy_of_reaction_kcal_per_mol": 1.2}
{"reaction": "CC(=O)CC1C=CC(OC(F)(F)F)C=C1 + hydrogen cyanide, C#N ⇌ CC(O)(C#N)CC1C=CC(OC(F)(F)F)C=C1", "heat_of_reaction_kcal_per_mol": -8.9, "gibbs_energy_of_reaction_kcal_per_mol": 3.6}
{"reaction": "CC(=O)CC1C=CC(OC(F)(F)F)C=C1 + methylamine, CN ⇌ CN=C(C)CC1C=CC(OC(F)(F)F)C=C1 + water, O", "heat_of_reaction_kcal_per_mol": 0.4, "gibbs_energy_of_reaction_kcal_per_mol": 2.4}
{"reaction": "CC(=O)CC1C=CC(OC(F)(F)F)C=C1 + hydrogen chloride, Cl ⇌ CC(=O)CC1C=CC(OC(F)(F)F)C(Cl)C1", "heat_of_reaction_kcal_per_mol": -13.7, "gibbs_energy_of_reaction_kcal_per_mol": -2.7}
{"reaction": "CC(=O)CC1C=CC(OC(F)(F)F)C=C1 + hydrogen chloride, Cl ⇌ CC(=O)CC1C=CC(OC(F)(F)F)CC1Cl", "heat_of_reaction_kcal_per_mol": -15.4, "gibbs_energy_of_reaction_kcal_per_mol": -4.4}
{"reaction": "CC(=O)CC1C=CC(OC(F)(F)F)C=C1 + methane, C ⇌ acetaldehyde, CC=O + CCC1C=CC(OC(F)(F)F)C=C1", "heat_of_reaction_kcal_per_mol": 9.8, "gibbs_energy_of_reaction_kcal_per_mol": 7.6}
{"reaction": "CC(=O)CC1C=CC(c2ccco2)C=C1 + water, O ⇌ CC(=O)CC1C=CC(c2ccco2)CC1O", "heat_of_reaction_kcal_per_mol": -10.2, "gibbs_energy_of_reaction_kcal_per_mol": 1.5}
{"reaction": "CC(=O)CC1C=CC(c2ccco2)C=C1 + hydrogen, [H][H] ⇌ CC(=O)CC1C=CC(c2ccco2)CC1", "heat_of_reaction_kcal_per_mol": -28.1, "gibbs_energy_of_reaction_kcal_per_mol": -19.1}
{"reaction": "CC(=O)CC1C=CC(c2ccco2)C=C1 + chlorine, ClCl ⇌ CC(=O)CC1C=CC(c2ccc(Cl)o2)C=C1 + hydrogen chloride, Cl", "heat_of_reaction_kcal_per_mol": -27.1, "gibbs_energy_of_reaction_kcal_per_mol": -26.3}
{"reaction": "CC(=O)CC1C=CC(c2ccco2)C=C1 + methane, C ⇌ acetaldehyde, CC=O + CCC1C=CC(c2ccco2)C=C1", "heat_of_reaction_kcal_per_mol": 10.0, "gibbs_energy_of_reaction_kcal_per_mol": 7.9}
{"reaction": "CC(=O)CC1C=CC(c2ccco2)C=C1 + hydrogen bromide, Br ⇌ CC(=O)CC1C=CC(c2ccco2)C(Br)C1", "heat_of_reaction_kcal_per_mol": -16.8, "gibbs_energy_of_reaction_kcal_per_mol": -5.5}
{"reaction": "CC(=O)CC1C=CC(c2ccco2)C=C1 + chlorine, ClCl ⇌ CC(=O)C(Cl)C1C=CC(c2ccco2)C=C1 + hydrogen chloride, Cl", "heat_of_reaction_kcal_per_mol": -28.1, "gibbs_energy_of_reaction_kcal_per_mol": -27.1}
{"reaction": "CC(=O)CC1C=CC(c2ccco2)C=C1 + hydrogen chloride, Cl ⇌ CC(=O)CC1C=CC(c2ccco2)C(Cl)C1", "heat_of_reaction_kcal_per_mol": -14.8, "gibbs_energy_of_reaction_kcal_per_mol": -3.7}
{"reaction": "CC(=O)CC1C=CC(c2ccco2)C=C1 + hydroxylamine, NO ⇌ CC(CC1C=CC(c2ccco2)C=C1)=NO + water, O", "heat_of_reaction_kcal_per_mol": -10.7, "gibbs_energy_of_reaction_kcal_per_mol": -8.1}
{"reaction": "CC(=O)NC1C=CC(Cc2ccccc2)C=C1 + hydrogen chloride, Cl ⇌ CC(=O)NC1C=CC(Cc2ccccc2)CC1Cl", "heat_of_reaction_kcal_per_mol": -12.8, "gibbs_energy_of_reaction_kcal_per_mol": -1.8}
{"reaction": "CC(=O)NC1C=CC(Cc2ccccc2)C=C1 + bromine, BrBr ⇌ CC(=O)NC1C=CC(Cc2ccccc2)C(Br)C1Br", "heat_of_reaction_kcal_per_mol": -25.8, "gibbs_energy_of_reaction_kcal_per_mol": -14.3}
{"reaction": "CC(=O)NC1C=CC(Cc2ccccc2)C=C1 + hydrogen, [H][H] ⇌ CC(=O)NC1C=CC(Cc2ccccc2)CC1", "heat_of_reaction_kcal_per_mol": -25.5, "gibbs_energy_of_reaction_kcal_per_mol": -16.6}
{"reaction": "CC(=O)NC1C=CC(Cc2ccccc2)C=C1 + hydrogen bromide, Br ⇌ CC(=O)NC1C=CC(Cc2ccccc2)C(Br)C1", "heat_of_reaction_kcal_per_mol": -14.4, "gibbs_energy_of_reaction_kcal_per_mol": -3.4}
{"reaction": "CC(=O)NC1C=CC(Cc2ccccc2)C=C1 + chlorine, ClCl ⇌ CC(=O)NC1C=CC(Cc2cccc(Cl)c2)C=C1 + hydrogen chloride, Cl", "heat_of_reaction_kcal_per_mol": -29.8, "gibbs_energy_of_reaction_kcal_per_mol": -28.9}
{"reaction": "CC(=O)NC1C=CC(Cc2ccccc2)C=C1 + hydrogen chloride, Cl ⇌ CC(=O)NC1C=CC(Cc2ccccc2)C(Cl)C1", "heat_of_reaction_kcal_per_mol": -12.5, "gibbs_energy_of_reaction_kcal_per_mol": -1.7}
{"reaction": "CC(=O)NC1C=CC(Cc2ccccc2)C=C1 + nitric acid, O[N+](=O)[O-] ⇌ CC(=O)NC1C=CC(Cc2ccccc2[N+](=O)[O-])C=C1 + water, O", "heat_of_reaction_kcal_per_mol": -27.7, "gibbs_energy_of_reaction_kcal_per_mol": -25.7}
{"reaction": "CC(=O)NC1C=CC(Cc2ccccc2)C=C1 + hydrogen bromide, Br ⇌ CC(=O)NC1C=CC(Cc2ccccc2)CC1Br", "heat_of_reaction_kcal_per_mol": -14.9, "gibbs_energy_of_reaction_kcal_per_mol": -3.8}